Calculated vibrations (isolated molecules, harmonic)

CN(C)[C@H]1CCCC[C@@H]1S(=O)(=O)c1ccccc1, C14H21NO2S:

Frequencies (harmonic, cm-1): 28, 52, 82, 94, 110, 136, 150, 181, 218, 231, 238, 245, 261, 280, 301, 318, 332, 359, 411, 414, 433, 445, 464, 483, 500, 559, 573, 597, 622, 703, 708, 766, 791, 815, 855, 863, 872, 895, 934, 948, 975, 994, 1000, 1012, 1016, 1046, 1065, 1067, 1076, 1096, 1098, 1108, 1116, 1119, 1129, 1139, 1171, 1175, 1189, 1195, 1221, 1244, 1250, 1290, 1305, 1315, 1322, 1326, 1343, 1358, 1360, 1372, 1374, 1385, 1390, 1417, 1447, 1475, 1479, 1488, 1490, 1494, 1498, 1502, 1508, 1513, 1514, 1525, 1630, 1635, 2955, 2962, 3003, 3020, 3022, 3029, 3031, 3041, 3062, 3079, 3083, 3084, 3088, 3109, 3122, 3138, 3184, 3195, 3204, 3212, 3228
Zero-point energy: 881 kJ/mol
Entropy at 298.15 K (vibrations below 60 cm^-1 counted as 60): 545.7 J/(mol K)
Rotational constants (GHz): 0.513, 0.339, 0.308

CS[C@]1(B(O)O)C[C@H](C(C)(C)C)CCCO1, C11H23BO3S:

Frequencies (harmonic, cm-1): 40, 55, 58, 77, 83, 129, 153, 164, 173, 202, 216, 231, 245, 250, 267, 276, 305, 322, 341, 356, 383, 386, 408, 437, 467, 486, 515, 531, 534, 546, 630, 684, 711, 742, 778, 810, 840, 880, 897, 908, 934, 947, 951, 961, 971, 976, 987, 1018, 1030, 1043, 1049, 1071, 1085, 1104, 1127, 1136, 1162, 1207, 1237, 1258, 1269, 1274, 1298, 1312, 1325, 1343, 1352, 1384, 1397, 1398, 1401, 1407, 1409, 1413, 1432, 1453, 1477, 1479, 1484, 1488, 1491, 1493, 1498, 1504, 1514, 1519, 1523, 1529, 2986, 3020, 3024, 3025, 3026, 3028, 3032, 3038, 3043, 3071, 3093, 3094, 3096, 3099, 3103, 3109, 3111, 3118, 3125, 3132, 3147, 3788, 3856
Zero-point energy: 896 kJ/mol
Entropy at 298.15 K (vibrations below 60 cm^-1 counted as 60): 571.0 J/(mol K)
Rotational constants (GHz): 0.685, 0.350, 0.302

CO[C@H](O)C(=O)Cc1ccc(F)cc1, C10H11FO3:

Frequencies (harmonic, cm-1): 23, 41, 55, 77, 109, 156, 178, 200, 274, 310, 346, 367, 398, 421, 425, 457, 489, 532, 567, 574, 645, 685, 738, 773, 833, 847, 853, 889, 938, 960, 979, 1005, 1036, 1104, 1124, 1139, 1172, 1179, 1185, 1210, 1226, 1229, 1267, 1306, 1318, 1325, 1340, 1390, 1449, 1464, 1474, 1478, 1498, 1522, 1553, 1644, 1659, 1779, 3014, 3018, 3063, 3102, 3125, 3154, 3180, 3190, 3216, 3218, 3720
Zero-point energy: 516 kJ/mol
Entropy at 298.15 K (vibrations below 60 cm^-1 counted as 60): 483.2 J/(mol K)
Rotational constants (GHz): 1.183, 0.398, 0.344

C/C=C\C(=O)CCCl, C6H9ClO:

Frequencies (harmonic, cm-1): 31, 62, 80, 98, 120, 228, 286, 313, 369, 469, 569, 705, 712, 789, 802, 896, 937, 1000, 1019, 1068, 1072, 1117, 1128, 1156, 1275, 1281, 1307, 1378, 1408, 1456, 1466, 1485, 1496, 1500, 1678, 1743, 3040, 3044, 3084, 3099, 3113, 3141, 3170, 3175, 3180
Zero-point energy: 362 kJ/mol
Entropy at 298.15 K (vibrations below 60 cm^-1 counted as 60): 411.5 J/(mol K)
Rotational constants (GHz): 6.603, 0.587, 0.547

CP(C)COCOCC1CC1, C8H17O2P:

Frequencies (harmonic, cm-1): 27, 30, 41, 76, 120, 150, 174, 188, 200, 220, 255, 257, 278, 343, 380, 412, 454, 626, 684, 728, 766, 780, 787, 822, 842, 852, 909, 927, 942, 947, 969, 983, 1010, 1038, 1053, 1077, 1094, 1135, 1150, 1192, 1202, 1216, 1226, 1257, 1292, 1309, 1311, 1325, 1356, 1380, 1429, 1455, 1464, 1473, 1473, 1474, 1484, 1489, 1514, 1520, 1525, 2994, 2996, 3023, 3032, 3036, 3047, 3057, 3083, 3120, 3124, 3127, 3132, 3144, 3149, 3177, 3231, 3244
Zero-point energy: 639 kJ/mol
Entropy at 298.15 K (vibrations below 60 cm^-1 counted as 60): 491.2 J/(mol K)
Rotational constants (GHz): 1.512, 0.487, 0.410

COC(=O)c1oc(N)cc1Cc1ccccc1, C13H13NO3:

Frequencies (harmonic, cm-1): 19, 37, 46, 73, 105, 125, 157, 171, 196, 200, 228, 238, 313, 355, 374, 393, 411, 416, 474, 541, 570, 600, 625, 629, 692, 703, 716, 753, 768, 778, 794, 836, 845, 863, 930, 939, 991, 997, 1007, 1018, 1019, 1050, 1087, 1097, 1114, 1168, 1174, 1185, 1186, 1199, 1224, 1228, 1229, 1329, 1338, 1358, 1371, 1377, 1476, 1483, 1486, 1490, 1496, 1509, 1532, 1595, 1633, 1648, 1653, 1676, 1748, 3057, 3064, 3129, 3145, 3165, 3175, 3178, 3185, 3193, 3205, 3258, 3570, 3679
Zero-point energy: 629 kJ/mol
Entropy at 298.15 K (vibrations below 60 cm^-1 counted as 60): 525.1 J/(mol K)
Rotational constants (GHz): 0.651, 0.324, 0.242